Calculated reaction energies (isolated molecules, 298.15 K, machine-learned potential, ±0.03 eV):

| reaction | reaction enthalpy (eV) |
| --- | --- |
| COC(=O)CNC(=O)CC(C)(C)C + O = CC(C)(C)CC(=O)O + COC(=O)CN | 0.264 |
| N#CCS(=O)(=O)NC[N+](=O)[O-] + ClCl = N#CC(Cl)S(=O)(=O)NC[N+](=O)[O-] + Cl | -0.795 |
| CC(=O)Nc1nc(C(N)=O)cs1 + O[N+](=O)[O-] = CC(=O)Nc1nc(C(N)=O)c([N+](=O)[O-])s1 + O | -0.724 |
| C=CCNC(=O)C(N)C(=O)O + Br = CC(Br)CNC(=O)C(N)C(=O)O | -0.860 |
| CC(=O)c1ccccc1C(C)=O + [H][H] = CC(=O)c1ccccc1C(C)O | -0.688 |
| C=CC([SiH3])OC=CBr + [H][H] = CCC([SiH3])OC=CBr | -1.271 |
| C=CC(OC(C)=N)C(C)=O + O = CC(=N)OC(CCO)C(C)=O | -0.513 |
| CC(=O)Nc1cc2ccccc2[nH]1 + ClCl = CC(=O)Nc1cc2ccc(Cl)cc2[nH]1 + Cl | -1.281 |
| N=C(CC(F)(F)F)C(F)(F)F + ClCl = N=C(C(Cl)C(F)(F)F)C(F)(F)F + Cl | -0.898 |
| CCCCC(C)CO = C=C(C)CCCC + O | 0.256 |
| C#Cc1cccnc1C#C + C = C#C + C#Cc1cccnc1C | 0.144 |